# Bond lengths and angles (computed, isolated molecules, atoms numbered as in the SMILES, hydrogens last)

## Nc1ccc(C(=O)C(=O)CO)cc1

bond: length (Å)
N1-C2: 1.380
C2:C3: 1.403
C3:C4: 1.379
C4:C5: 1.401
C5-C6: 1.468
C6=O7: 1.220
C6-C8: 1.529
C8=O9: 1.212
C8-C10: 1.507
C10-O11: 1.398
C5:C12: 1.399
C12:C13: 1.384
C13:C2: 1.399

angle: value (degrees)
N1-C2-C3: 120.4
N1-C2-C13: 120.6
C3-C2-C13: 119.0
C2-C3-C4: 120.3
C3-C4-C5: 120.9
C4-C5-C6: 118.0
C4-C5-C12: 118.8
C6-C5-C12: 123.2
C5-C6-O7: 123.6
C5-C6-C8: 120.5
O7-C6-C8: 115.9
C6-C8-O9: 122.8
C6-C8-C10: 116.3
O9-C8-C10: 120.8

## Nc1ccc(C(=O)C(=O)c2ccc(F)cc2)cc1

bond: length (Å)
N1-C2: 1.382
C2:C3: 1.402
C3:C4: 1.379
C4:C5: 1.400
C5-C6: 1.470
C6=O7: 1.219
C6-C8: 1.530
C8=O9: 1.216
C8-C10: 1.483
C10:C11: 1.396
C11:C12: 1.389
C12:C13: 1.383
C13-F14: 1.339
C13:C15: 1.387
C15:C16: 1.385
C5:C17: 1.398
C17:C18: 1.384
C18:C2: 1.398
C16:C10: 1.398

angle: value (degrees)
N1-C2-C3: 120.3
N1-C2-C18: 120.5
C3-C2-C18: 119.1
C2-C3-C4: 120.3
C3-C4-C5: 120.8
C4-C5-C6: 118.4
C4-C5-C17: 118.9
C6-C5-C17: 122.7
C5-C6-O7: 123.6
C5-C6-C8: 118.9
O7-C6-C8: 117.5
C6-C8-O9: 118.6
C6-C8-C10: 118.7
O9-C8-C10: 122.7

## Nc1ccc(C(=O)C(=O)c2cccs2)cc1

bond: length (Å)
N1-C2: 1.383
C2:C3: 1.402
C3:C4: 1.379
C4:C5: 1.400
C5-C6: 1.471
C6=O7: 1.218
C6-C8: 1.532
C8=O9: 1.218
C8-C10: 1.460
C10:C11: 1.377
C11:C12: 1.413
C12:C13: 1.371
C13:S14: 1.704
C5:C15: 1.398
C15:C16: 1.384
C16:C2: 1.398
S14:C10: 1.721

angle: value (degrees)
N1-C2-C3: 120.3
N1-C2-C16: 120.6
C3-C2-C16: 119.0
C2-C3-C4: 120.3
C3-C4-C5: 120.8
C4-C5-C6: 118.1
C4-C5-C15: 118.8
C6-C5-C15: 123.0
C5-C6-O7: 123.4
C5-C6-C8: 118.9
O7-C6-C8: 117.7
C6-C8-O9: 120.1
C6-C8-C10: 117.1
O9-C8-C10: 122.8

## O=C(B(O)O)C(=O)C(F)(F)F

bond: length (Å)
O1=C2: 1.216
C2-B3: 1.624
B3-O4: 1.344
B3-O5: 1.345
C2-C6: 1.533
C6=O7: 1.205
C6-C8: 1.546
C8-F9: 1.322
C8-F10: 1.330
C8-F11: 1.329

angle: value (degrees)
O1-C2-B3: 120.8
O1-C2-C6: 118.7
B3-C2-C6: 120.5
C2-B3-O4: 123.2
C2-B3-O5: 116.2
O4-B3-O5: 120.6
C2-C6-O7: 121.5
C2-C6-C8: 118.1
O7-C6-C8: 120.4
C6-C8-F9: 110.4
C6-C8-F10: 110.0
C6-C8-F11: 110.1
F9-C8-F10: 108.6
F9-C8-F11: 108.6

## O=C(B(O)O)C(=O)c1cccs1

bond: length (Å)
O1=C2: 1.219
C2-B3: 1.628
B3-O4: 1.342
B3-O5: 1.349
C2-C6: 1.538
C6=O7: 1.227
C6-C8: 1.453
C8:C9: 1.381
C9:C10: 1.411
C10:C11: 1.372
C11:S12: 1.701
S12:C8: 1.724

angle: value (degrees)
O1-C2-B3: 119.0
O1-C2-C6: 120.9
B3-C2-C6: 120.0
C2-B3-O4: 123.4
C2-B3-O5: 115.8
O4-B3-O5: 120.9
C2-C6-O7: 116.9
C2-C6-C8: 121.6
O7-C6-C8: 121.5
C6-C8-C9: 131.0
C6-C8-S12: 117.5
C9-C8-S12: 111.5
C8-C9-C10: 112.3
C9-C10-C11: 112.2

## O=C(B(O)O)C(=O)c1ccncc1

bond: length (Å)
O1=C2: 1.219
C2-B3: 1.627
B3-O4: 1.348
B3-O5: 1.343
C2-C6: 1.536
C6=O7: 1.220
C6-C8: 1.487
C8:C9: 1.393
C9:C10: 1.392
C10:N11: 1.333
N11:C12: 1.337
C12:C13: 1.386
C13:C8: 1.395

angle: value (degrees)
O1-C2-B3: 119.3
O1-C2-C6: 120.2
B3-C2-C6: 120.4
C2-B3-O4: 115.9
C2-B3-O5: 123.4
O4-B3-O5: 120.7
C2-C6-O7: 116.7
C2-C6-C8: 122.1
O7-C6-C8: 121.2
C6-C8-C9: 123.6
C6-C8-C13: 118.0
C9-C8-C13: 118.4
C8-C9-C10: 118.2
C9-C10-N11: 124.0